# Calculated electron affinities of radicals (isolated molecules, 298.15 K, from a machine-learned potential, ±2 kJ/mol)

radical                 anion                    electron affinity (kJ/mol)
[O]N=Cc1ccc(Cl)cc1      [O-]N=Cc1ccc(Cl)cc1      200.0
[O]c1cnc(Cc2ccccc2)nc1  [O-]c1cnc(Cc2ccccc2)nc1  275.4